## Isomers of C9H13NO (computed, isolated molecules, 298.15 K, machine-learned potential, ±0.2 kcal/mol)

| isomer | relative enthalpy (kcal/mol) |
| --- | --- |
| CC(C)(C)/C=C/[C@@H](C#N)C=O | 0.0 |
| CC(C)(C)/C=C\[C@@H](C#N)C=O | 5.3 |